Bond dissociation enthalpy by substituent, calculated (isolated molecules, 298.15 K, machine-learned potential, ±1.8 kJ/mol)

{"substituent": "H", "molecule": "N=CCC(F)F", "product": "N=C[CH]C(F)F + [H]", "bond_dissociation_enthalpy_kj_per_mol": 387}
{"substituent": "2-hydroxyethyl", "molecule": "N=C(CCO)CC(F)F", "product": "N=C([CH]C(F)F)CCO + [H]", "bond_dissociation_enthalpy_kj_per_mol": 395}
{"substituent": "2-oxopropyl", "molecule": "CC(=O)CC(=N)CC(F)F", "product": "CC(=O)CC(=N)[CH]C(F)F + [H]", "bond_dissociation_enthalpy_kj_per_mol": 390}
{"substituent": "dimethylamino", "molecule": "CN(C)C(=N)CC(F)F", "product": "CN(C)C(=N)[CH]C(F)F + [H]", "bond_dissociation_enthalpy_kj_per_mol": 400}
{"substituent": "difluoromethyl", "molecule": "N=C(CC(F)F)C(F)F", "product": "N=C([CH]C(F)F)C(F)F + [H]", "bond_dissociation_enthalpy_kj_per_mol": 395}
{"substituent": "trifluoromethyl", "molecule": "N=C(CC(F)F)C(F)(F)F", "product": "N=C([CH]C(F)F)C(F)(F)F + [H]", "bond_dissociation_enthalpy_kj_per_mol": 391}
{"substituent": "propynyl", "molecule": "CC#CC(=N)CC(F)F", "product": "CC#CC(=N)[CH]C(F)F + [H]", "bond_dissociation_enthalpy_kj_per_mol": 386}
{"substituent": "amino", "molecule": "N=C(N)CC(F)F", "product": "N=C(N)[CH]C(F)F + [H]", "bond_dissociation_enthalpy_kj_per_mol": 399}